**Tautomeric equilibria, calculated (gas phase, 298.15 K, machine-learned potential, ±0.4 kcal/mol)**

tautomer A: tautomer B, ΔH (A to B) (kcal/mol), ΔG (A to B) (kcal/mol), B at equilibrium (%)
CC(C)CNC(=O)CS(C)(=O)=O: CC(C)CN=C(O)CS(C)(=O)=O, 14.0, 14.2, <1
CC(C)CNC(=O)CS(C)(=O)=O: CC(C)CNC(O)=CS(C)(=O)=O, 15.0, 15.1, <1
CCC(=O)NC: CC=C(O)NC, 24.6, 25.7, <1
CCC(=O)NC: CCC(O)=NC, 13.5, 13.8, <1
CCC(=O)NCBr: CC=C(O)NCBr, 22.5, 22.3, <1
CCC(=O)NCBr: CCC(O)=NCBr, 13.1, 13.4, <1
CCC(=O)NCC(=O)O: CCC(=O)NC=C(O)O, 19.5, 20.8, <1
CCC(=O)NCC(=O)O: CC=C(O)NC=C(O)O, 51.5, 51.3, <1
CCC(=O)NCC(=O)O: CC=C(O)NCC(=O)O, 25.4, 25.1, <1
CCC(=O)NCC(=O)O: CCC(O)=NCC(=O)O, 14.1, 15.2, <1
CCC(=O)NCC(=O)OC: CC=C(O)NC=C(O)OC, 52.7, 52.6, <1
CCC(=O)NCC(=O)OC: CCC(=O)NC=C(O)OC, 22.1, 23.1, <1
CCC(=O)NCC(=O)OC: CCC(O)=NC=C(O)OC, 33.2, 34.4, <1
CCC(=O)NCC(=O)OC: CC=C(O)NCC(=O)OC, 25.1, 26.0, <1
CCC(=O)NCC(C)=O: CC=C(O)NCC(C)=O, 25.6, 25.5, <1
CCC(=O)NCC(C)=O: CCC(O)=NCC(C)=O, 14.1, 15.6, <1
CCC(=O)NCC(C)=O: CCC(=O)NC=C(C)O, 6.9, 8.7, <1
CCC(=O)NCC(C)=O: CC=C(O)NC=C(C)O, 32.7, 33.3, <1
CCC(=O)NCC(N)=O: CCC(=O)NCC(=N)O, 11.5, 12.1, <1
CCC(=O)NCC(N)=O: CCC(O)=NC=C(N)O, 30.9, 30.9, <1
CCC(=O)NCC(N)=O: CC=C(O)NC=C(N)O, 46.1, 45.4, <1
CCC(=O)NCC(N)=O: CC=C(O)NCC(N)=O, 25.1, 24.4, <1
CCC(=O)NCC1CC1: CC=C(O)NCC1CC1, 24.7, 24.9, <1
CCC(=O)NCC1CC1: CCC(O)=NCC1CC1, 13.9, 14.2, <1
CCC(=O)NCC=O: CC=C(O)NCC=O, 25.5, 25.3, <1
CCC(=O)NCC=O: CC=C(O)NC=CO, 31.9, 32.9, <1
CCC(=O)NCC=O: CCC(=O)NC=CO, 4.1, 5.2, <1
CCC(=O)NCC=O: CCC(O)=NC=CO, 15.3, 16.1, <1
CCC(=O)NCCN: CC=C(O)NCCN, 24.3, 25.2, <1
CCC(=O)NCCN: CCC(O)=NCCN, 11.7, 12.6, <1
CCC(=O)NCCO: CCC(O)=NCCO, 13.6, 13.5, <1
CCC(=O)NCCO: CC=C(O)NCCO, 25.7, 25.7, <1
CCC(=O)NCCc1ccccc1: CCC(O)=NCCc1ccccc1, 12.6, 13.4, <1
CCC(=O)NCCc1ccccc1: CC=C(O)NCCc1ccccc1, 25.8, 26.2, <1